# Calculated bonds broken and formed (gas phase, 298.15 K, bond dissociation enthalpies in kcal/mol, from a machine-learned potential, ±0.5 kcal/mol)

C#CC=CCS(C)(=O)=O + S → CS(=O)(=O)CS + C#CC=C; broken C-C in C#CC=CCS(C)(=O)=O 107.9, S-H in S 90.9; formed C-S in CS(=O)(=O)CS 77.1, C-H in C#CC=C 113.0; ΔH 198.8 - 190.1 = 8.7 kcal/mol

O=NOCCO + Cl → O=NOCCl + CO; broken C-C in O=NOCCO 85.3, Cl-H in Cl 103.0; formed C-Cl in O=NOCCl 81.3, C-H in CO 96.0; ΔH 188.3 - 177.3 = 11.0 kcal/mol

C=Cc1ncns1 + ClCl → Cl + C=Cc1nc(Cl)ns1; broken H-C in C=Cc1ncns1 113.5, Cl-Cl in ClCl 57.8; formed H-Cl in Cl 103.0, C-Cl in C=Cc1nc(Cl)ns1 95.7; ΔH 171.3 - 198.7 = -27.4 kcal/mol

CC(=O)CC(C)(C)C=O + N → CN + CC(=O)CC(C)C=O; broken C-C in CC(=O)CC(C)(C)C=O 76.0, N-H in N 107.2; formed C-N in CN 84.2, C-H in CC(=O)CC(C)C=O 86.7; ΔH 183.2 - 170.9 = 12.3 kcal/mol